Computed electron affinities of radicals (gas phase, 298.15 K, ±0.5 kcal/mol)

radical	anion	electron affinity (kcal/mol)
[NH]Cc1ccc(CO)nn1	[NH-]Cc1ccc(CO)nn1	33.9
NCc1ccc(C[O])nn1	NCc1ccc(C[O-])nn1	54.5
[NH]Cc1ccc(Cc2ccccc2)nn1	[NH-]Cc1ccc(Cc2ccccc2)nn1	30.7
[NH]Cc1ccc(Cl)nn1	[NH-]Cc1ccc(Cl)nn1	35.0